# Calculated acidities (gas phase, 298.15 K, ±2 kJ/mol)

## C#Cc1ncsn1

ion formed	atom	deprotonation enthalpy (kJ/mol)
[C-]#Cc1ncsn1	C	1524.7

## O=C(O)c1noc(O)n1

ion formed	atom	deprotonation enthalpy (kJ/mol)
O=C(O)c1noc([O-])n1	O	1282.3
O=C([O-])c1noc(O)n1	O	1389.4

## CC(=O)c1cccc(C=CC=O)c1

ion formed	atom	deprotonation enthalpy (kJ/mol)
[CH2-]C(=O)c1cccc(C=CC=O)c1	C	1483.1

## CC(=O)OCC(=O)C=CCCN

ion formed	atom	deprotonation enthalpy (kJ/mol)
CC(=O)O[CH-]C(=O)C=CCCN	C	1482.4
[CH2-]C(=O)OCC(=O)C=CCCN	C	1496.3
CC(=O)OCC(=O)C=CCC[NH-]	N	1593.7

## C=CC1C=CC(S)C=C1

ion formed	atom	deprotonation enthalpy (kJ/mol)
C=CC1C=CC([S-])C=C1	S	1454.8